A relaxed molecule, calculated positions (Å). Atoms in the order of the SMILES, hydrogens last

atom x y z
F1 1.640 0.364 2.436
C2 1.688 -0.074 1.101
C3 0.754 -1.226 0.947
C4 -0.237 -1.248 0.057
C5 -0.544 -0.115 -0.872
C6 -1.985 0.366 -0.703
Cl7 -3.162 -0.898 -1.160
C8 0.369 1.057 -0.672
C9 1.361 1.080 0.217
H10 2.722 -0.393 0.946
H11 0.921 -2.067 1.605
H12 -0.882 -2.115 -0.010
H13 -0.450 -0.467 -1.905
H14 -2.185 1.218 -1.346
H15 -2.186 0.634 0.330
H16 0.191 1.924 -1.296
H17 1.984 1.958 0.323

Bonds of each atom but hydrogen, with their lengths:
F1: C2 1.406
C2: F1 1.406, C3 1.491, C9 1.490, H10 1.093
C3: C2 1.491, C4 1.332, H11 1.081
C4: C3 1.332, C5 1.497, H12 1.083
C5: C4 1.497, C6 1.529, C8 1.499, H13 1.095
C6: C5 1.529, Cl7 1.787, H14 1.086, H15 1.086
Cl7: C6 1.787
C8: C5 1.499, C9 1.332, H16 1.083
C9: C2 1.490, C8 1.332, H17 1.082

Double bonds: C3=C4, C8=C9

SMILES: F[C@H]1C=C[C@@H](CCl)C=C1